Heats of reaction (calculated, isolated molecules, 298.15 K, ±0.03 eV)

reaction	type	reaction enthalpy (eV)
COCC=CCNC(C)=O + C=CC=C = COCC1CC=CCC1CNC(C)=O	Diels-Alder reaction with 1,3-butadiene	-1.821
COCC=CCNC(C)=O + Cl = COCC(Cl)CCNC(C)=O	addition of hydrogen chloride to the C=C bond	-0.737
COCC=CCNC(C)=O + Cl = COCCC(Cl)CNC(C)=O	addition of hydrogen chloride to the C=C bond	-0.847
COCC=CCNC(C)=O + BrBr = COCC(Br)C(Br)CNC(C)=O	addition of bromine to the C=C bond	-1.324
COCC=CCNC(C)=O + ClCl = COCC=CC(Cl)NC(C)=O + Cl	chlorination of a saturated carbon	-1.326
COCC=CCNC(C)=O + O = CC(=O)O + COCC=CCN	hydrolysis of the C(=O)-N bond	0.242
COCC=CCNC(C)=O + Br = COCC(Br)CCNC(C)=O	addition of hydrogen bromide to the C=C bond	-0.823
COCC=CCNC(C)=O + Br = COCCC(Br)CNC(C)=O	addition of hydrogen bromide to the C=C bond	-0.933
COc1csc(C2CC2)n1 + [H][H] = COc1csc(C(C)C)n1	opening of the three-membered ring with hydrogen	-1.582
COc1csc(C2CC2)n1 + O[N+](=O)[O-] = COc1nc(C2CC2)sc1[N+](=O)[O-] + O	nitration of the aromatic ring with nitric acid	-1.092
COc1csc(C2CC2)n1 + ClCl = ClCOc1csc(C2CC2)n1 + Cl	chlorination of a saturated carbon	-1.326
COc1csc(C2CC2)n1 + ClCl = COc1nc(C2CC2)sc1Cl + Cl	chlorination of the aromatic ring	-1.030
COc1csc(C2CC2)n1 + [H][H] = CCCc1nc(OC)cs1	opening of the three-membered ring with hydrogen	-1.523
COc1csc(C2CC2)n1 + ClCl = COc1csc(C2(Cl)CC2)n1 + Cl	chlorination of a saturated carbon	-1.208
CC(Cc1ncncn1)(NN)c1noc(N)n1 + O[N+](=O)[O-] = CC(Cc1ncnc([N+](=O)[O-])n1)(NN)c1noc(N)n1 + O	nitration of the aromatic ring with nitric acid	-0.966
CC(Cc1ncncn1)(NN)c1noc(N)n1 + C = CC(NN)c1noc(N)n1 + CCc1ncncn1	exchange of groups with methane	0.285
CC(Cc1ncncn1)(NN)c1noc(N)n1 + ClCl = NNC(CCl)(Cc1ncncn1)c1noc(N)n1 + Cl	chlorination of a saturated carbon	-1.203
CC(Cc1ncncn1)(NN)c1noc(N)n1 + C = CC(C)(NN)c1noc(N)n1 + Cc1ncncn1	exchange of groups with methane	0.116
CC(Cc1ncncn1)(NN)c1noc(N)n1 + ClCl = CC(NN)(c1noc(N)n1)C(Cl)c1ncncn1 + Cl	chlorination of a saturated carbon	-1.028
CC(Cc1ncncn1)(NN)c1noc(N)n1 + ClCl = CC(Cc1ncnc(Cl)n1)(NN)c1noc(N)n1 + Cl	chlorination of the aromatic ring	-1.287
CC(=O)NC1CCC(c2ccccc2)C1 + O[N+](=O)[O-] = CC(=O)NC1CCC(c2ccc([N+](=O)[O-])cc2)C1 + O	nitration of the aromatic ring with nitric acid	-1.356
CC(=O)NC1CCC(c2ccccc2)C1 + ClCl = O=C(CCl)NC1CCC(c2ccccc2)C1 + Cl	chlorination of a saturated carbon	-1.182
CC(=O)NC1CCC(c2ccccc2)C1 + C = CC + O=CNC1CCC(c2ccccc2)C1	exchange of groups with methane	0.379
CC(=O)NC1CCC(c2ccccc2)C1 + ClCl = CC(=O)NC1(Cl)CCC(c2ccccc2)C1 + Cl	chlorination of a saturated carbon	-1.388
CC(=O)NC1CCC(c2ccccc2)C1 + O[N+](=O)[O-] = CC(=O)NC1CCC(c2cccc([N+](=O)[O-])c2)C1 + O	nitration of the aromatic ring with nitric acid	-1.363
CC(=O)NC1CCC(c2ccccc2)C1 + ClCl = CC(=O)NC1CCC(c2cccc(Cl)c2)C1 + Cl	chlorination of the aromatic ring	-1.301
CC(=O)NC1CCC(c2ccccc2)C1 + ClCl = CC(=O)NC1CCC(c2ccccc2Cl)C1 + Cl	chlorination of the aromatic ring	-1.292
CC(=O)NC1CCC(c2ccccc2)C1 + O = CC(=O)O + NC1CCC(c2ccccc2)C1	hydrolysis of the C(=O)-N bond	0.208
CC(=O)NCC=CF + O = CC(=O)NCCC(O)F	addition of water to the C=C bond	-0.886
CC(=O)NCC=CF + Cl = CC(=O)NCCC(F)Cl	addition of hydrogen chloride to the C=C bond	-0.749
CC(=O)NCC=CF + ClCl = O=C(CCl)NCC=CF + Cl	chlorination of a saturated carbon	-1.166
CC(=O)NCC=CF + BrBr = CC(=O)NCC(Br)C(F)Br	addition of bromine to the C=C bond	-1.200
CC(=O)NCC=CF + Br = CC(=O)NCC(Br)CF	addition of hydrogen bromide to the C=C bond	-0.775
CC(=O)NCC=CF + O = CC(=O)O + NCC=CF	hydrolysis of the C(=O)-N bond	0.248
CC(=O)NCC=CF + C=CC=C = CC(=O)NCC1CC=CCC1F	Diels-Alder reaction with 1,3-butadiene	-1.909
CC(=O)NCC=CF + Br = CC(=O)NCCC(F)Br	addition of hydrogen bromide to the C=C bond	-0.787
FC(F)c1nccs1 + O[N+](=O)[O-] = O=[N+]([O-])c1csc(C(F)F)n1 + O	nitration of the aromatic ring with nitric acid	-1.072
FC(F)c1nccs1 + ClCl = FC(F)(Cl)c1nccs1 + Cl	chlorination of a saturated carbon	-1.167
FC(F)c1nccs1 + C = Cc1nccs1 + FCF	exchange of groups with methane	0.110
FC(F)c1nccs1 + ClCl = FC(F)c1nc(Cl)cs1 + Cl	chlorination of the aromatic ring	-1.164
FC(F)c1nccs1 + O[N+](=O)[O-] = O=[N+]([O-])c1cnc(C(F)F)s1 + O	nitration of the aromatic ring with nitric acid	-0.958
FC(F)c1nccs1 + ClCl = FC(F)c1ncc(Cl)s1 + Cl	chlorination of the aromatic ring	-1.032